Computed reaction enthalpies from bond strengths (isolated molecules, 298.15 K, bond dissociation enthalpies in kcal/mol, ±0.5 kcal/mol)

OC1CCC1 + CCl -> C + OC1(Cl)CCC1: ΔH -11.0 kcal/mol
  broken: H-C in OC1CCC1 95.8, C-Cl in CCl 83.6
  formed: H-C in C 104.7, C-Cl in OC1(Cl)CCC1 85.7

C=CCC(=NO)C(F)F + O -> OCC(=NO)C(F)F + C=C: ΔH 16.0 kcal/mol
  broken: C-C in C=CCC(=NO)C(F)F 87.9, O-H in O 118.6
  formed: C-O in OCC(=NO)C(F)F 80.0, C-H in C=C 110.5

COCOC(=O)CCN + S -> CS + NCCC(=O)OCO: ΔH -8.2 kcal/mol
  broken: C-O in COCOC(=O)CCN 82.7, S-H in S 90.9
  formed: C-S in CS 74.4, O-H in NCCC(=O)OCO 107.4